Bonds broken and formed, calculated (gas phase, 298.15 K, bond dissociation enthalpies in kJ/mol, ±2 kJ/mol):

OC1C=CC(c2ccncc2)C=C1 + hydrogen chloride, Cl -> Clc1ccncc1 + OC1C=CCC=C1; broken C-C in OC1C=CC(c2ccncc2)C=C1 326.8, Cl-H in hydrogen chloride, Cl 431.1; formed C-Cl in Clc1ccncc1 401.6, C-H in OC1C=CCC=C1 319.4; ΔH 757.9 - 721.0 = 36.9 kJ/mol